**Computed conformers of COCNc1cccc(C2CC2)c1 (isolated molecules, atoms numbered as in the SMILES, hydrogens last, ±0.1 kcal/mol)**

conformer: shape | ΔE (kcal/mol)
1: C1-O2-C3-N4 61°; O2-C3-N4-C5 60°; C3-N4-C5-C6 -172°; C8-C9-C10-C11 128° | 0.00
2: C1-O2-C3-N4 176°; O2-C3-N4-C5 -66°; C3-N4-C5-C6 -14°; C8-C9-C10-C11 -36° | 0.04
3: C1-O2-C3-N4 -64°; O2-C3-N4-C5 -82°; C3-N4-C5-C6 22°; C8-C9-C10-C11 127° | 0.14
4: C1-O2-C3-N4 61°; O2-C3-N4-C5 60°; C3-N4-C5-C6 9°; C8-C9-C10-C11 -124° | 0.14
5: C1-O2-C3-N4 63°; O2-C3-N4-C5 82°; C3-N4-C5-C6 -22°; C8-C9-C10-C11 124° | 0.17